Calculated positions (Å), relaxed molecules. Atoms in the order of the SMILES, hydrogens last

C1: at (0.61, -0.81, 2.72)
C2: at (-0.67, -0.74, 2.37)
O3: at (-1.21, -0.80, 1.12)
C4: at (-0.31, -0.96, 0.03)
C5: at (0.40, 0.31, -0.31)
C6: at (1.70, 0.31, -0.59)
O7: at (2.47, 1.35, -0.96)
C8: at (1.80, 2.60, -1.05)
C9: at (-1.15, -1.41, -1.16)
C10: at (-2.54, -0.86, -1.29)
O11: at (-0.66, -2.16, -1.98)
H12: at (0.85, -0.76, 3.77)
H13: at (1.42, -0.89, 2.02)
H14: at (-1.46, -0.63, 3.10)
H15: at (0.40, -1.76, 0.24)
H16: at (-0.21, 1.21, -0.35)
H17: at (2.29, -0.60, -0.55)
H18: at (2.55, 3.32, -1.36)
H19: at (1.38, 2.89, -0.09)
H20: at (1.01, 2.56, -1.80)
H21: at (-3.16, -1.25, -0.48)
H22: at (-2.96, -1.15, -2.25)
H23: at (-2.53, 0.22, -1.18)

Bonds of each atom but hydrogen, with their lengths:
C1: C2 1.33, H12 1.08, H13 1.07
C2: C1 1.33, O3 1.36, H14 1.08
O3: C2 1.36, C4 1.42
C4: O3 1.42, C5 1.49, C9 1.52, H15 1.09
C5: C4 1.49, C6 1.33, H16 1.09
C6: C5 1.33, O7 1.35, H17 1.09
O7: C6 1.35, C8 1.42
C8: O7 1.42, H18 1.08, H19 1.09, H20 1.09
C9: C4 1.52, C10 1.50, O11 1.21
C10: C9 1.50, H21 1.09, H22 1.09, H23 1.09
O11: C9 1.21

Double bonds: C1=C2, C5=C6, C9=O11

C4 [C@H]: H15, C5, C9 anticlockwise seen from O3
C5=C6 E: C4 and O7 on opposite sides

SMILES: C=CO[C@H](/C=C/OC)C(C)=O


C1: at (-1.12, -0.08, 2.12)
C2: at (-0.57, -1.27, 2.34)
C3: at (-0.38, -2.36, 1.32)
C4: at (-0.67, -1.98, -0.12)
N5: at (0.31, -1.04, -0.64)
C6: at (-0.01, 0.17, -1.16)
O7: at (-1.18, 0.55, -1.24)
C8: at (1.14, 1.02, -1.63)
B9: at (0.94, 2.56, -1.29)
O10: at (-0.29, 3.10, -1.11)
O11: at (2.05, 3.34, -1.22)
H12: at (-1.48, 0.23, 1.15)
H13: at (-1.23, 0.63, 2.93)
H14: at (-0.22, -1.51, 3.34)
H15: at (-1.02, -3.20, 1.59)
H16: at (0.64, -2.74, 1.40)
H17: at (-0.67, -2.88, -0.74)
H18: at (-1.64, -1.51, -0.22)
H19: at (1.28, -1.28, -0.59)
H20: at (2.10, 0.65, -1.27)
H21: at (1.16, 0.94, -2.72)
H22: at (-0.95, 2.39, -1.18)
H23: at (1.82, 4.26, -1.05)

Bonds of each atom but hydrogen, with their lengths:
C1: C2 1.33, H12 1.08, H13 1.08
C2: C1 1.33, C3 1.50, H14 1.09
C3: C2 1.50, C4 1.52, H15 1.09, H16 1.09
C4: C3 1.52, N5 1.45, H17 1.09, H18 1.08
N5: C4 1.45, C6 1.36, H19 1.00
C6: N5 1.36, O7 1.23, C8 1.51
O7: C6 1.23
C8: C6 1.51, B9 1.59, H20 1.09, H21 1.09
B9: C8 1.59, O10 1.36, O11 1.36
O10: B9 1.36, H22 0.97
O11: B9 1.36, H23 0.96

Double bonds: C1=C2, C6=O7

SMILES: C=CCCNC(=O)CB(O)O


C1: at (2.66, 0.56, 2.02)
S2: at (1.60, -0.57, 1.12)
O3: at (2.12, -0.64, -0.27)
C4: at (0.14, 0.59, 1.11)
O5: at (-0.28, 0.77, 2.41)
C6: at (-0.95, -0.05, 0.27)
O7: at (-1.89, -0.55, 0.85)
C8: at (-0.80, -0.03, -1.22)
C9: at (-1.87, -0.88, -1.91)
C10: at (-1.79, -0.76, -3.36)
N11: at (-1.71, -0.64, -4.51)
H12: at (2.18, 0.83, 2.95)
H13: at (3.59, 0.04, 2.20)
H14: at (2.84, 1.43, 1.39)
H15: at (0.50, 1.52, 0.66)
H16: at (-1.07, 0.22, 2.51)
H17: at (0.21, -0.36, -1.47)
H18: at (-0.86, 1.01, -1.55)
H19: at (-2.86, -0.57, -1.58)
H20: at (-1.76, -1.92, -1.63)

Bonds of each atom but hydrogen, with their lengths:
C1: S2 1.79, H12 1.08, H13 1.08, H14 1.09
S2: C1 1.79, O3 1.49, C4 1.86
O3: S2 1.49
C4: S2 1.86, O5 1.38, C6 1.52, H15 1.09
O5: C4 1.38, H16 0.97
C6: C4 1.52, O7 1.21, C8 1.50
O7: C6 1.21
C8: C6 1.50, C9 1.53, H17 1.09, H18 1.09
C9: C8 1.53, C10 1.46, H19 1.09, H20 1.08
C10: C9 1.46, N11 1.16
N11: C10 1.16

Double bonds: S2=O3, C6=O7
Triple bond: C10#N11

C4 [C@H]: H15, O5, C6 anticlockwise seen from S2

SMILES: C[S@](=O)[C@H](O)C(=O)CCC#N


C1: at (4.77, 2.12, -0.81)
C2: at (3.67, 2.49, -1.14)
C3: at (2.32, 2.90, -1.53)
C4: at (1.35, 1.75, -1.43)
N5: at (0.26, 1.87, -0.79)
C6: at (-0.60, 0.74, -0.82)
O7: at (-0.94, 0.22, -1.86)
C8: at (-1.11, 0.34, 0.54)
C9: at (-1.81, -0.99, 0.54)
C10: at (-2.25, -1.59, 1.89)
C11: at (-1.85, -2.98, 1.35)
C12: at (-0.98, -2.27, 0.29)
H13: at (5.74, 1.80, -0.53)
H14: at (2.34, 3.24, -2.56)
H15: at (1.96, 3.72, -0.90)
H16: at (1.62, 0.83, -1.94)
H17: at (-1.76, 1.14, 0.89)
H18: at (-0.25, 0.33, 1.23)
H19: at (-2.65, -0.97, -0.16)
H20: at (-3.28, -1.44, 2.21)
H21: at (-1.58, -1.28, 2.69)
H22: at (-2.70, -3.48, 0.88)
H23: at (-1.37, -3.68, 2.03)
H24: at (-0.94, -2.67, -0.71)
H25: at (0.04, -2.14, 0.66)

Bonds of each atom but hydrogen, with their lengths:
C1: C2 1.21, H13 1.06
C2: C1 1.21, C3 1.46
C3: C2 1.46, C4 1.51, H14 1.08, H15 1.09
C4: C3 1.51, N5 1.27, H16 1.09
N5: C4 1.27, C6 1.42
C6: N5 1.42, O7 1.21, C8 1.51
O7: C6 1.21
C8: C6 1.51, C9 1.50, H17 1.09, H18 1.10
C9: C8 1.50, C10 1.54, C12 1.55, H19 1.09
C10: C9 1.54, C11 1.54, H20 1.09, H21 1.09
C11: C10 1.54, C12 1.54, H22 1.09, H23 1.09
C12: C9 1.55, C11 1.54, H24 1.08, H25 1.09

Double bonds: C4=N5, C6=O7
Triple bond: C1#C2

C4=N5 E: C3 and C6 on opposite sides

SMILES: C#CC/C=N/C(=O)CC1CCC1